Distorted molecules: calculated positions (Å) and forces (meV/Å, ±9); atoms in the order of the SMILES, hydrogens last

## C[S@@](=O)[C@H](C=O)/C=C/Br

Energy above the relaxed shape: 179 meV

16
positions, forces
C -0.044 0.678 -1.832 179 -747 143
S -1.345 -0.161 -0.901 93 841 -600
O -1.201 -1.576 -1.238 -80 -1005 -144
C -0.594 0.039 0.760 -1827 623 1048
C -0.905 1.500 1.190 2538 -410 -609
O -0.060 2.377 1.106 -892 -647 84
C 0.795 -0.390 0.817 1083 -328 175
C 1.146 -1.685 0.809 -1821 51 -276
Br 2.892 -2.235 0.777 915 -304 20
H -0.361 0.727 -2.866 -125 -110 -137
H 0.865 0.052 -1.739 -476 489 -42
H 0.072 1.672 -1.444 272 465 210
H -1.283 -0.615 1.347 498 292 -335
H -1.887 1.700 1.558 -990 165 266
H 1.554 0.388 0.820 -72 -108 14
H 0.394 -2.500 0.729 710 734 183

## C=C[C@@H](OC(C)=O)C1CCC1

Energy above the relaxed shape: 332 meV

25
positions, forces
C -2.678 1.187 -0.160 772 -2191 286
C -1.365 1.352 -0.213 161 -1222 -263
C -0.423 0.190 -0.141 1128 -254 961
O 0.371 0.086 -1.366 -970 -266 291
C -0.223 -0.651 -2.325 -789 -610 -812
C 0.641 -0.634 -3.577 -1864 184 106
O -1.301 -1.233 -2.236 1704 992 175
C 0.633 0.370 0.993 -1162 -494 -1294
C 1.553 -0.838 1.312 885 1582 146
C 1.358 -0.484 2.811 697 659 -109
C 0.081 0.330 2.414 678 -1742 -5
H -3.319 1.978 -0.212 -1590 2041 -125
H -3.139 0.197 -0.051 394 403 -81
H -0.922 2.310 -0.361 233 623 -6
H -0.949 -0.781 -0.011 155 748 -25
H 0.641 0.377 -3.966 99 217 -20
H 0.171 -1.278 -4.315 232 -112 42
H 1.628 -0.912 -3.341 1183 -405 175
H 1.169 1.291 0.806 364 123 -49
H 2.569 -0.823 0.887 -365 69 274
H 1.110 -1.764 1.052 -660 -906 -220
H 1.313 -1.328 3.488 -300 36 250
H 2.143 0.217 3.171 -403 -528 -282
H -0.774 -0.341 2.454 -272 186 70
H -0.100 1.241 2.917 -308 872 515